Computed effects of one substituent (isolated molecules, 298.15 K, ±0.5 kcal/mol)

**Bond dissociation enthalpy**

substituent,molecule,product,bond dissociation enthalpy (kcal/mol)
aminomethyl,Cc1ccc(CN)o1,Cc1c[c]c(CN)o1 + [H],119.6
cyano,Cc1ccc(C#N)o1,Cc1c[c]c(C#N)o1 + [H],120.8
trifluoromethyl,Cc1ccc(C(F)(F)F)o1,Cc1c[c]c(C(F)(F)F)o1 + [H],121.0
methylsulfonyl,Cc1ccc(S(C)(=O)=O)o1,Cc1c[c]c(S(C)(=O)=O)o1 + [H],121.5
acetamido,CC(=O)Nc1ccc(C)o1,CC(=O)Nc1[c]cc(C)o1 + [H],121.6

**Deprotonation enthalpy**

substituent,molecule,product,deprotonation enthalpy (kcal/mol)
bromo,C=CC(Br)OC(=O)CC#CC,C=CC(Br)OC(=O)[CH-]C#CC,342.9
formyl,C=CC(C=O)OC(=O)CC#CC,C=CC(C=O)OC(=O)[CH-]C#CC,345.5
acetamido,C=CC(NC(C)=O)OC(=O)CC#CC,C=CC(NC(C)=O)OC(=O)[CH-]C#CC,347.2
fluoro,C=CC(F)OC(=O)CC#CC,C=CC(F)OC(=O)[CH-]C#CC,347.6
H,C=CCOC(=O)CC#CC,C=CCOC(=O)[CH-]C#CC,354.7